# Enthalpies of isomers, computed (isolated molecules, 298.15 K)

## C9H16BFO5S (±1.1 kJ/mol)

| isomer | enthalpy above the lowest of these (kJ/mol) |
| --- | --- |
| CC(=O)[C@@H]1CCO[C@@H](B(O)O)[C@@](F)(CO)[C@@H]1S | 0.0 |
| CC(=O)[C@@H]1CCO[C@H](B(O)O)[C@@](F)(CO)[C@@H]1S | 6.0 |
| CC(=O)[C@@H]1CCO[C@H](B(O)O)[C@@](F)(CO)[C@H]1S | 7.6 |
| CC(=O)[C@@H]1CCO[C@@H](B(O)O)[C@](F)(CO)[C@H]1S | 18.2 |

## C12H14N2O4 (±1.2 kJ/mol)

| isomer | enthalpy above the lowest of these (kJ/mol) |
| --- | --- |
| CN(C)COC(=O)/C=C/c1ccc([N+](=O)[O-])cc1 | 0.0 |
| CN(C)COC(=O)/C=C\c1ccc([N+](=O)[O-])cc1 | 17.2 |

## C10H17N5O4S (±4 kJ/mol)

| isomer | enthalpy above the lowest of these (kJ/mol) |
| --- | --- |
| CC[C@@H]1N[C@@H](S(N)(=O)=O)[C@H](NC(=O)c2ncc[nH]2)CO1 | 0.0 |
| O=S(=O)(C[C@@H](O)N1CC[C@H]2NCCC[C@H]21)c1nnno1 | 365.9 |